Conformers, computed (gas phase, atoms numbered as in the SMILES, hydrogens last, machine-learned potential, ±0.004 eV)

CC(=O)N[C@H]1CN[C@H](N[C@@H]2CNCC[C@H]2C=O)C1:

conformer: shape | energy above the lowest (eV)
1: C1-C2-N4-C5 -178°; C2-N4-C5-C6 -55°; N7-C8-N9-C10 165°; C8-N9-C10-C11 -74°; C14-C15-C16-O17 -96°; N9 on C10 equatorial; C16 on C15 equatorial | 0.000
2: C1-C2-N4-C5 177°; C2-N4-C5-C6 75°; N7-C8-N9-C10 164°; C8-N9-C10-C11 -83°; C14-C15-C16-O17 118°; N9 on C10 equatorial; C16 on C15 equatorial | 0.046
3: C1-C2-N4-C5 -176°; C2-N4-C5-C6 176°; N7-C8-N9-C10 68°; C8-N9-C10-C11 -103°; C14-C15-C16-O17 117°; N9 on C10 equatorial; C16 on C15 equatorial | 0.086
4: C1-C2-N4-C5 176°; C2-N4-C5-C6 67°; N7-C8-N9-C10 -171°; C8-N9-C10-C11 -63°; C14-C15-C16-O17 115°; N9 on C10 equatorial; C16 on C15 equatorial | 0.098
5: C1-C2-N4-C5 -180°; C2-N4-C5-C6 -66°; N7-C8-N9-C10 82°; C8-N9-C10-C11 48°; C14-C15-C16-O17 -1°; N9 on C10 equatorial; C16 on C15 equatorial | 0.152

CC(=O)Nc1c[nH]cn1:

1: C1-C2-N4-C5 -179°; C2-N4-C5-C6 0° | 0.000
2: C1-C2-N4-C5 0°; C2-N4-C5-C6 0° | 0.196
3: C1-C2-N4-C5 0°; C2-N4-C5-C6 179° | 0.248

C#Cc1cccc2ccc(C(N)=O)cc12:

1: C9-C10-C11-N12 -161°; C10-C11-N12-H22 20° | 0.000
2: C9-C10-C11-N12 21°; C10-C11-N12-H22 22° | 0.040